Geometry and vibrations, computed (isolated molecules, Å, at the energy minimum)

**CO[C@@](O)(C[S@@](C)=O)c1ccccc1, C10H14O3S**

Harmonic vibrations (cm^-1): 40, 58, 78, 101, 106, 138, 202, 221, 234, 240, 254, 284, 354, 369, 376, 411, 414, 490, 509, 594, 626, 659, 705, 710, 712, 727, 756, 786, 868, 880, 944, 950, 955, 990, 998, 1010, 1018, 1031, 1051, 1073, 1094, 1112, 1172, 1177, 1189, 1195, 1208, 1225, 1259, 1279, 1328, 1336, 1348, 1430, 1455, 1472, 1475, 1478, 1496, 1498, 1522, 1532, 1634, 1652, 3034, 3042, 3061, 3113, 3134, 3149, 3154, 3158, 3178, 3185, 3195, 3206, 3221, 3558
Zero-point energy: 597.4 kJ/mol
Entropy at 298.15 K (vibrations below 60 cm^-1 counted as 60): 496.3 J/(mol K)
Rotational constants (GHz): 1.215, 0.362, 0.341

28
CO[C@@](O)(C[S@@](C)=O)c1ccccc1
C -2.176 -1.656 -0.479
O -0.885 -1.265 -0.926
C -0.088 -0.654 0.068
O 0.035 -1.445 1.206
C 1.273 -0.460 -0.614
S 1.855 -2.039 -1.279
C 3.565 -1.536 -1.476
O 1.839 -2.994 -0.128
C -0.648 0.696 0.479
C -1.187 1.536 -0.496
C -1.672 2.791 -0.150
C -1.620 3.218 1.173
C -1.082 2.383 2.146
C -0.596 1.125 1.801
H -2.674 -2.086 -1.343
H -2.104 -2.396 0.315
H -2.744 -0.796 -0.120
H 0.605 -2.198 0.967
H 1.993 -0.096 0.118
H 1.190 0.235 -1.449
H 4.106 -2.395 -1.865
H 3.616 -0.711 -2.185
H 3.962 -1.249 -0.504
H -1.240 1.193 -1.520
H -2.096 3.432 -0.911
H -1.998 4.193 1.444
H -1.043 2.709 3.176
H -0.186 0.467 2.552

**N[C@@H](F)CC(F)(F)F, C3H5F4N**

Harmonic vibrations (cm^-1): 33, 112, 160, 301, 319, 366, 387, 474, 511, 543, 570, 684, 818, 857, 870, 982, 1029, 1132, 1161, 1214, 1267, 1294, 1328, 1382, 1408, 1470, 1479, 1678, 3084, 3111, 3150, 3528, 3621
Zero-point energy: 241.2 kJ/mol
Entropy at 298.15 K (vibrations below 60 cm^-1 counted as 60): 367.4 J/(mol K)
Rotational constants (GHz): 3.659, 1.289, 1.177

13
N[C@@H](F)CC(F)(F)F
N 1.687 -0.694 0.921
C 0.758 0.246 0.419
F 1.322 1.074 -0.564
C -0.427 -0.467 -0.198
C -1.553 0.448 -0.605
F -1.947 1.222 0.416
F -1.236 1.255 -1.616
F -2.616 -0.270 -0.990
H 2.474 -0.236 1.357
H 2.030 -1.303 0.191
H 0.448 0.911 1.222
H -0.832 -1.168 0.528
H -0.108 -1.019 -1.081

**C/C(=C\[N+](=O)[O-])CN, C4H8N2O2**

Harmonic vibrations (cm^-1): 28, 130, 157, 172, 193, 250, 288, 368, 457, 514, 525, 727, 774, 835, 852, 874, 957, 991, 1043, 1059, 1107, 1191, 1206, 1313, 1349, 1391, 1420, 1431, 1486, 1490, 1492, 1576, 1663, 1710, 2975, 3050, 3055, 3121, 3151, 3267, 3517, 3607
Zero-point energy: 339.5 kJ/mol
Entropy at 298.15 K (vibrations below 60 cm^-1 counted as 60): 382.4 J/(mol K)
Rotational constants (GHz): 3.502, 1.340, 0.993

16
C/C(=C\[N+](=O)[O-])CN
C -1.180 -0.985 0.852
C -0.140 -0.190 0.123
C -0.271 0.404 -1.066
N -1.480 0.372 -1.858
O -2.531 -0.001 -1.348
O -1.366 0.740 -3.022
C 1.176 -0.080 0.845
N 2.133 0.801 0.199
H -1.702 -1.671 0.193
H -1.935 -0.326 1.280
H -0.710 -1.543 1.661
H 0.532 0.916 -1.567
H 0.945 0.195 1.882
H 1.605 -1.084 0.889
H 3.049 0.681 0.606
H 1.874 1.769 0.332

**OB(OCCn1nnc2cccnc21)c1ncoc1O, C10H10BN5O4**

Harmonic vibrations (cm^-1): 8, 23, 29, 42, 66, 90, 97, 161, 199, 226, 238, 264, 280, 311, 320, 356, 436, 443, 496, 520, 562, 564, 596, 598, 634, 643, 671, 672, 684, 734, 747, 782, 786, 793, 811, 817, 817, 929, 940, 960, 967, 995, 1040, 1055, 1071, 1079, 1092, 1101, 1131, 1166, 1196, 1209, 1240, 1266, 1286, 1301, 1306, 1325, 1348, 1358, 1380, 1401, 1424, 1440, 1452, 1482, 1491, 1517, 1528, 1539, 1565, 1634, 1644, 1663, 3066, 3087, 3123, 3154, 3182, 3206, 3220, 3292, 3702, 3849
Zero-point energy: 579.7 kJ/mol
Entropy at 298.15 K (vibrations below 60 cm^-1 counted as 60): 550.7 J/(mol K)
Rotational constants (GHz): 1.057, 0.131, 0.119

30
OB(OCCn1nnc2cccnc21)c1ncoc1O
O 0.083 -2.285 0.063
B 1.085 -1.985 -0.802
O 1.533 -0.690 -0.910
C 0.984 0.329 -0.082
C -0.311 0.849 -0.686
N -0.793 1.988 0.060
N -0.394 3.245 -0.249
N -0.901 4.086 0.596
C -1.649 3.372 1.499
C -2.405 3.743 2.612
C -3.020 2.706 3.285
C -2.873 1.372 2.845
N -2.161 0.992 1.789
C -1.581 2.018 1.164
C 1.790 -2.998 -1.706
N 1.531 -4.379 -1.805
C 2.371 -4.808 -2.673
O 3.201 -3.847 -3.194
C 2.809 -2.726 -2.565
O 3.459 -1.618 -2.885
H -0.127 -3.222 0.045
H 1.714 1.134 -0.032
H 0.797 -0.054 0.921
H -1.079 0.078 -0.657
H -0.149 1.171 -1.712
H -2.499 4.773 2.922
H -3.623 2.897 4.160
H -3.365 0.578 3.391
H 2.513 -5.806 -3.044
H 3.061 -0.913 -2.352

**C(=C/c1cccs1)/Cc1ccco1, C11H10OS**

Harmonic vibrations (cm^-1): 30, 35, 52, 115, 152, 210, 225, 290, 389, 438, 482, 522, 583, 602, 611, 638, 690, 711, 745, 759, 791, 793, 820, 858, 872, 877, 898, 922, 952, 960, 990, 1026, 1051, 1067, 1094, 1103, 1145, 1164, 1210, 1225, 1254, 1264, 1292, 1346, 1394, 1422, 1439, 1477, 1492, 1552, 1566, 1639, 1685, 3034, 3076, 3154, 3177, 3214, 3227, 3256, 3258, 3269, 3292
Zero-point energy: 471.8 kJ/mol
Entropy at 298.15 K (vibrations below 60 cm^-1 counted as 60): 445.6 J/(mol K)
Rotational constants (GHz): 1.661, 0.365, 0.329

23
C(=C/c1cccs1)/Cc1ccco1
C -1.683 0.860 0.685
C -2.152 -0.101 -0.123
C -1.495 -1.363 -0.447
C -0.159 -1.676 -0.538
C 0.070 -3.029 -0.901
C -1.090 -3.726 -1.088
S -2.461 -2.741 -0.827
C -0.406 0.811 1.467
C 0.717 1.489 0.762
C 0.882 1.960 -0.500
C 2.218 2.478 -0.566
C 2.757 2.279 0.659
O 1.857 1.677 1.486
H -2.283 1.754 0.797
H -3.122 0.055 -0.581
H 0.626 -0.950 -0.395
H 1.051 -3.461 -1.027
H -1.208 -4.759 -1.366
H -0.552 1.301 2.431
H -0.131 -0.227 1.672
H 0.144 1.935 -1.282
H 2.705 2.935 -1.409
H 3.716 2.498 1.090

**C(=C\c1cccs1)/Cc1ccco1, C11H10OS**

Harmonic vibrations (cm^-1): 26, 39, 41, 92, 128, 200, 235, 286, 313, 361, 477, 512, 580, 610, 623, 651, 682, 706, 712, 745, 766, 817, 823, 855, 872, 876, 898, 914, 943, 958, 979, 1027, 1062, 1096, 1100, 1107, 1164, 1194, 1224, 1233, 1252, 1265, 1315, 1331, 1351, 1398, 1428, 1477, 1484, 1551, 1565, 1639, 1707, 3029, 3069, 3143, 3151, 3209, 3227, 3255, 3258, 3269, 3292
Zero-point energy: 470.1 kJ/mol
Entropy at 298.15 K (vibrations below 60 cm^-1 counted as 60): 452.8 J/(mol K)
Rotational constants (GHz): 2.309, 0.265, 0.256

23
C(=C\c1cccs1)/Cc1ccco1
C 0.593 0.730 0.035
C -0.601 1.071 -0.461
C -1.027 0.916 -1.842
C -2.252 1.254 -2.361
C -2.370 0.972 -3.748
C -1.231 0.424 -4.262
S -0.014 0.248 -3.068
C 0.971 0.894 1.472
C 1.190 -0.424 2.133
C 0.873 -1.699 1.795
C 1.345 -2.529 2.866
C 1.910 -1.692 3.766
O 1.829 -0.401 3.337
H 1.341 0.287 -0.615
H -1.346 1.502 0.200
H -3.036 1.688 -1.759
H -3.254 1.165 -4.334
H -1.039 0.114 -5.275
H 0.196 1.451 2.002
H 1.893 1.475 1.556
H 0.363 -2.006 0.899
H 1.273 -3.598 2.949
H 2.392 -1.841 4.714